# Reaction enthalpies from bond strengths (calculated, isolated molecules, 298.15 K, bond dissociation enthalpies in kcal/mol, machine-learned potential, ±0.7 kcal/mol)

N#CC1CC(Cc2ccccc2)CCC1=O + CCl → CCc1ccccc1 + N#CC1CC(Cl)CCC1=O
Broken: C-C in N#CC1CC(Cc2ccccc2)CCC1=O 78.1, C-Cl in CCl 83.6
Formed: C-C in CCc1ccccc1 77.5, C-Cl in N#CC1CC(Cl)CCC1=O 84.7
ΔH = 161.7 - 162.2 = -0.5 kcal/mol